Conformers (calculated, isolated molecules, atoms numbered as in the SMILES, hydrogens last, from a machine-learned potential, ±0.004 eV):

**CN(C)[C@]12[C@H](COc3ccns3)CN[C@@H]1CNC[C@@H]2C(N)=O**

conformer: shape | ΔE (eV)
- 1: C1-N2-C4-C5 -80°; C4-C5-C6-O7 -179°; C5-C6-O7-C8 179°; C6-O7-C8-C9 1°; C18-C19-C20-N21 9°; N2 on C4 axial; C5 on C4 equatorial; N14 on C15 equatorial; C20 on C19 equatorial | 0.000
- 2: C1-N2-C4-C5 -81°; C4-C5-C6-O7 180°; C5-C6-O7-C8 178°; C6-O7-C8-C9 0°; C18-C19-C20-N21 9°; N2 on C4 axial; C5 on C4 equatorial; N14 on C15 equatorial; C20 on C19 equatorial | 0.006
- 3: C1-N2-C4-C5 53°; C4-C5-C6-O7 180°; C5-C6-O7-C8 -180°; C6-O7-C8-C9 -180°; C18-C19-C20-N21 9°; N2 on C4 axial; C5 on C4 equatorial; N14 on C15 equatorial; C20 on C19 equatorial | 0.007
- 4: C1-N2-C4-C5 -83°; C4-C5-C6-O7 -170°; C5-C6-O7-C8 -77°; C6-O7-C8-C9 162°; C18-C19-C20-N21 165°; N2 on C4 axial; C5 on C4 equatorial; N14 on C15 equatorial; C20 on C19 equatorial | 0.059
- 5: C1-N2-C4-C5 -93°; C4-C5-C6-O7 -178°; C5-C6-O7-C8 178°; C6-O7-C8-C9 -1°; C18-C19-C20-N21 162°; N2 on C4 axial; C5 on C4 equatorial; N14 on C15 equatorial; C20 on C19 equatorial | 0.169

**CN(C)[C@]12C[C@H](C(=O)OC3CCCC3)C[C@H]3CCC[C@]31S2**

- 1: C1-N2-C4-C5 -58°; C5-C6-C7-O8 -21°; C6-C7-O9-C10 176°; C7-O9-C10-C11 170° | 0.000
- 2: C1-N2-C4-C5 175°; C5-C6-C7-O8 -19°; C6-C7-O9-C10 178°; C7-O9-C10-C11 81° | 0.015
- 3: C1-N2-C4-C5 176°; C5-C6-C7-O8 -20°; C6-C7-O9-C10 178°; C7-O9-C10-C11 84° | 0.017
- 4: C1-N2-C4-C5 173°; C5-C6-C7-O8 138°; C6-C7-O9-C10 -174°; C7-O9-C10-C11 77° | 0.031

**CN(C)[C@]12C[C@@H](C(=O)OC3CCCC3)C[C@H]3CCC[C@@]31S2**

- 1: C1-N2-C4-C5 -59°; C5-C6-C7-O8 111°; C6-C7-O9-C10 175°; C7-O9-C10-C11 -81° | 0.000
- 2: C1-N2-C4-C5 68°; C5-C6-C7-O8 34°; C6-C7-O9-C10 -176°; C7-O9-C10-C11 165° | 0.009
- 3: C1-N2-C4-C5 67°; C5-C6-C7-O8 -111°; C6-C7-O9-C10 -179°; C7-O9-C10-C11 78° | 0.012
- 4: C1-N2-C4-C5 172°; C5-C6-C7-O8 28°; C6-C7-O9-C10 -176°; C7-O9-C10-C11 -167° | 0.015
- 5: C1-N2-C4-C5 68°; C5-C6-C7-O8 158°; C6-C7-O9-C10 -177°; C7-O9-C10-C11 84° | 0.028

**CN(C)[C@]12C[C@@H](C(N)=O)C[C@H]1[C@@H](C(=O)O)CCO2**

- 1: C1-N2-C4-C5 -54°; C5-C6-C7-N8 50°; C6-C7-N8-H28 -1°; C11-C12-C13-O14 -19°; C12-C13-O15-H34 178°; N2 on C4 axial; C5 on C4 equatorial; C10 on C11 axial; C13 on C12 equatorial; hydrogen bond N8-H···O18 2.03 Å | 0.000
- 2: C1-N2-C4-C5 72°; C5-C6-C7-N8 -56°; C6-C7-N8-H28 18°; C11-C12-C13-O14 122°; C12-C13-O15-H34 -180°; N2 on C4 axial; C5 on C4 equatorial; C10 on C11 axial; C13 on C12 equatorial | 0.112
- 3: C1-N2-C4-C5 72°; C5-C6-C7-N8 -56°; C6-C7-N8-H28 19°; C11-C12-C13-O14 -18°; C12-C13-O15-H34 178°; N2 on C4 axial; C5 on C4 equatorial; C10 on C11 axial; C13 on C12 equatorial | 0.114
- 4: C1-N2-C4-C5 -73°; C5-C6-C7-N8 44°; C6-C7-N8-H28 3°; C11-C12-C13-O14 -31°; C12-C13-O15-H34 177°; N2 on C4 axial; C5 on C4 equatorial; C10 on C11 axial; C13 on C12 equatorial; hydrogen bond N8-H···O18 2.00 Å | 0.205
- 5: C1-N2-C4-C5 73°; C5-C6-C7-N8 49°; C6-C7-N8-H28 176°; C11-C12-C13-O14 112°; C12-C13-O15-H34 -2°; N2 on C4 axial; C5 on C4 equatorial; C10 on C11 axial; C13 on C12 equatorial; hydrogen bond N8-H···O18 2.05 Å | 0.224

**CN(C)[C@]12C[C@H](NO)CCC[C@H]1S2**

- 1: C1-N2-C4-C5 -78°; C5-C6-N7-O8 53°; C6-N7-O8-H24 -74°; hydrogen bond O8-H···N2 1.92 Å | 0.000
- 2: C1-N2-C4-C5 -76°; C5-C6-N7-O8 -71°; C6-N7-O8-H24 126° | 0.076
- 3: C1-N2-C4-C5 -65°; C5-C6-N7-O8 165°; C6-N7-O8-H24 126° | 0.120
- 4: C1-N2-C4-C5 63°; C5-C6-N7-O8 -72°; C6-N7-O8-H24 127° | 0.133

**CN(C)[C@]12C[C@@H](NO)CCC[C@H]1S2**

- 1: C1-N2-C4-C5 -75°; C5-C6-N7-O8 51°; C6-N7-O8-H24 125° | 0.000
- 2: C1-N2-C4-C5 159°; C5-C6-N7-O8 -77°; C6-N7-O8-H24 128° | 0.139
- 3: C1-N2-C4-C5 158°; C5-C6-N7-O8 -171°; C6-N7-O8-H24 -124° | 0.140
- 4: C1-N2-C4-C5 70°; C5-C6-N7-O8 -76°; C6-N7-O8-H24 129° | 0.157
- 5: C1-N2-C4-C5 71°; C5-C6-N7-O8 52°; C6-N7-O8-H24 125° | 0.220